Effects of one substituent (computed, gas phase, 298.15 K, ±2 kJ/mol):

**Addition of water to the C≡N bond with O**

substituent: molecule; product; reaction enthalpy (kJ/mol)
trifluoromethyl: N#CC(O)(CC1CCC1)C(F)(F)F; NC(=O)C(O)(CC1CCC1)C(F)(F)F; -100
propargyl: C#CCC(O)(C#N)CC1CCC1; C#CCC(O)(CC1CCC1)C(N)=O; -98
acetoxy: CC(=O)OC(O)(C#N)CC1CCC1; CC(=O)OC(O)(CC1CCC1)C(N)=O; -98
2-thienyl: N#CC(O)(CC1CCC1)c1cccs1; NC(=O)C(O)(CC1CCC1)c1cccs1; -95
H: N#CC(O)CC1CCC1; NC(=O)C(O)CC1CCC1; -93
2-hydroxyethyl: N#CC(O)(CCO)CC1CCC1; NC(=O)C(O)(CCO)CC1CCC1; -89
phenyl: N#CC(O)(CC1CCC1)c1ccccc1; NC(=O)C(O)(CC1CCC1)c1ccccc1; -89
4-methylphenyl: Cc1ccc(C(O)(C#N)CC2CCC2)cc1; Cc1ccc(C(O)(CC2CCC2)C(N)=O)cc1; -88

**Deprotonation enthalpy**

substituent: molecule; product; deprotonation enthalpy (kJ/mol)
carboxy: CN(C)N(C(=O)O)C(=O)O; CN(C)N(C(=O)[O-])C(=O)O; 1354
chloromethyl: CN(C)N(CCl)C(=O)O; CN(C)N(CCl)C(=O)[O-]; 1386
phenoxy: CN(C)N(Oc1ccccc1)C(=O)O; CN(C)N(Oc1ccccc1)C(=O)[O-]; 1396
4-methoxyphenyl: COc1ccc(N(C(=O)O)N(C)C)cc1; COc1ccc(N(C(=O)[O-])N(C)C)cc1; 1403
isopropenyl: C=C(C)N(C(=O)O)N(C)C; C=C(C)N(C(=O)[O-])N(C)C; 1403
H: CN(C)NC(=O)O; CN(C)NC(=O)[O-]; 1436

**Proton affinity**

substituent: molecule; product; proton affinity (kJ/mol)
fluoro: N#CC(O)CF; N#CC([OH2+])CF; 692
trifluoromethoxy: N#CC(O)COC(F)(F)F; N#CC([OH2+])COC(F)(F)F; 695
H: CC(O)C#N; CC([OH2+])C#N; 708
bromo: N#CC(O)CBr; N#CC([OH2+])CBr; 709
difluoromethyl: N#CC(O)CC(F)F; N#CC([OH2+])CC(F)F; 719
methyl: CCC(O)C#N; CCC([OH2+])C#N; 720
4-cyanophenyl: N#Cc1ccc(CC(O)C#N)cc1; N#Cc1ccc(CC([OH2+])C#N)cc1; 721
silyl: N#CC(O)C[SiH3]; N#CC([OH2+])C[SiH3]; 725
4-pyridyl: N#CC(O)Cc1ccncc1; N#CC([OH2+])Cc1ccncc1; 730
isopropyl: CC(C)CC(O)C#N; CC(C)CC([OH2+])C#N; 738
vinyl: C=CCC(O)C#N; C=CCC([OH2+])C#N; 739
tert-butyl: CC(C)(C)CC(O)C#N; CC(C)(C)CC([OH2+])C#N; 742
trimethylsilyl: C[Si](C)(C)CC(O)C#N; C[Si](C)(C)CC([OH2+])C#N; 754
phenyl: N#CC(O)Cc1ccccc1; N#CC([OH2+])Cc1ccccc1; 755
4-methylphenyl: Cc1ccc(CC(O)C#N)cc1; Cc1ccc(CC([OH2+])C#N)cc1; 763
2-furyl: N#CC(O)Cc1ccco1; N#CC([OH2+])Cc1ccco1; 766
4-methoxyphenyl: COc1ccc(CC(O)C#N)cc1; COc1ccc(CC([OH2+])C#N)cc1; 766
4-aminophenyl: N#CC(O)Cc1ccc(N)cc1; N#CC([OH2+])Cc1ccc(N)cc1; 775